# Conformers (calculated, gas phase, atoms numbered as in the SMILES, hydrogens last, from a machine-learned potential, ±0.4 kJ/mol)

## NCc1cocc1O

{"conformer": "1", "shape": "H9-N1-C2-C3 -173°; N1-C2-C3-C4 -141°; C6-C7-O8-H15 162°; hydrogen bond O8-H···N1 2.01 Å", "relative_energy_kj_per_mol": 0.0}
{"conformer": "2", "shape": "H9-N1-C2-C3 60°; N1-C2-C3-C4 116°; C6-C7-O8-H15 4°", "relative_energy_kj_per_mol": 18.2}
{"conformer": "3", "shape": "H9-N1-C2-C3 -68°; N1-C2-C3-C4 -15°; C6-C7-O8-H15 0°", "relative_energy_kj_per_mol": 21.3}
{"conformer": "4", "shape": "H9-N1-C2-C3 58°; N1-C2-C3-C4 -107°; C6-C7-O8-H15 -144°", "relative_energy_kj_per_mol": 23.6}
{"conformer": "5", "shape": "H9-N1-C2-C3 -52°; N1-C2-C3-C4 -101°; C6-C7-O8-H15 -150°", "relative_energy_kj_per_mol": 28.2}

## Nc1cocc1O

{"conformer": "1", "shape": "H8-N1-C2-C3 62°; C5-C6-O7-H12 180°", "relative_energy_kj_per_mol": 0.0}
{"conformer": "2", "shape": "H8-N1-C2-C3 -33°; C5-C6-O7-H12 -2°", "relative_energy_kj_per_mol": 4.5}

## Nc1cocc1S

{"conformer": "1", "shape": "H8-N1-C2-C3 -153°; C5-C6-S7-H12 -112°", "relative_energy_kj_per_mol": 0.0}
{"conformer": "2", "shape": "H8-N1-C2-C3 -166°; C5-C6-S7-H12 95°", "relative_energy_kj_per_mol": 2.8}

## O=C(O)c1cocc1C(F)(F)F

{"conformer": "1", "shape": "O1-C2-O3-H13 0°; O1-C2-C4-C5 180°; C7-C8-C9-F10 -1°", "relative_energy_kj_per_mol": 0.0}
{"conformer": "2", "shape": "O1-C2-O3-H13 0°; O1-C2-C4-C5 1°; C7-C8-C9-F10 0°", "relative_energy_kj_per_mol": 0.6}
{"conformer": "3", "shape": "O1-C2-O3-H13 173°; O1-C2-C4-C5 -16°; C7-C8-C9-F10 -8°", "relative_energy_kj_per_mol": 19.1}
{"conformer": "4", "shape": "O1-C2-O3-H13 -169°; O1-C2-C4-C5 -155°; C7-C8-C9-F10 112°", "relative_energy_kj_per_mol": 29.4}